Calculated conformers (gas phase, atoms numbered as in the SMILES, hydrogens last, from a machine-learned potential, ±0.4 kJ/mol):

O=CN1CC[C@@H](Br)CC1=O:

conformer,shape,ΔE (kJ/mol)
1,O1-C2-N3-C4 2°,0.00
2,O1-C2-N3-C4 -1°,0.89
3,O1-C2-N3-C4 -2°,9.40
4,O1-C2-N3-C4 2°,12.64

N[C@@H]1CC[C@@H](C(=O)O)C1:

conformer,shape,ΔE (kJ/mol)
1,H10-N1-C2-C3 -64°; C4-C5-C6-O7 20°; C5-C6-O8-H18 -177°,0.00
2,H10-N1-C2-C3 -65°; C4-C5-C6-O7 105°; C5-C6-O8-H18 177°,3.38
3,H10-N1-C2-C3 54°; C4-C5-C6-O7 98°; C5-C6-O8-H18 177°,5.40
4,H10-N1-C2-C3 -180°; C4-C5-C6-O7 21°; C5-C6-O8-H18 -177°,5.51
5,H10-N1-C2-C3 56°; C4-C5-C6-O7 17°; C5-C6-O8-H18 -177°,6.60

N[C@@H]1CC[C@H](C(=O)O)C1:

conformer,shape,ΔE (kJ/mol)
1,H10-N1-C2-C3 168°; C4-C5-C6-O7 -136°; C5-C6-O8-H18 178°,0.00
2,H10-N1-C2-C3 56°; C4-C5-C6-O7 -91°; C5-C6-O8-H18 -176°,3.18
3,H10-N1-C2-C3 53°; C4-C5-C6-O7 -17°; C5-C6-O8-H18 177°,3.86
4,H10-N1-C2-C3 179°; C4-C5-C6-O7 -24°; C5-C6-O8-H18 177°,4.04
5,H10-N1-C2-C3 180°; C4-C5-C6-O7 -94°; C5-C6-O8-H18 -177°,4.40

NS(=O)(=O)[C@@]12CCCC[C@@H]1OCCSC2:

conformer,shape,ΔE (kJ/mol)
1,H16-N1-S2-O3 63°; N1-S2-C5-C6 -175°; S2 on C5 axial; C15 on C5 equatorial; O11 on C10 axial,0.00
2,H16-N1-S2-O3 4°; N1-S2-C5-C6 60°; S2 on C5 axial; C15 on C5 equatorial; O11 on C10 axial,3.76
3,H16-N1-S2-O3 -165°; N1-S2-C5-C6 -175°,9.71
4,H16-N1-S2-O3 1°; N1-S2-C5-C6 -55°; S2 on C5 axial; C15 on C5 equatorial; O11 on C10 axial,12.71
5,H16-N1-S2-O3 -125°; N1-S2-C5-C6 -177°; S2 on C5 axial; C15 on C5 equatorial; O11 on C10 axial,15.65

NS(=O)(=O)[C@@]12CCCC[C@H]1OCCSC2:

conformer,shape,ΔE (kJ/mol)
1,H16-N1-S2-O3 -179°; N1-S2-C5-C6 180°; S2 on C5 axial; C15 on C5 equatorial; O11 on C10 equatorial; hydrogen bond N1-H···O11 2.20 Å,0.00
2,H16-N1-S2-O3 -69°; N1-S2-C5-C6 -178°; S2 on C5 axial; C15 on C5 equatorial; O11 on C10 equatorial; hydrogen bond N1-H···O11 2.17 Å,0.63
3,H16-N1-S2-O3 131°; N1-S2-C5-C6 58°; S2 on C5 axial; C15 on C5 equatorial; O11 on C10 equatorial,11.87
4,H16-N1-S2-O3 86°; N1-S2-C5-C6 166°; S2 on C5 axial; C15 on C5 equatorial; O11 on C10 equatorial,17.54
5,H16-N1-S2-O3 9°; N1-S2-C5-C6 -70°; S2 on C5 axial; C15 on C5 equatorial; O11 on C10 equatorial,21.28

O=[N+]([O-])CS(=O)(=O)NCCO:

conformer,shape,ΔE (kJ/mol)
1,O1-N2-C4-S5 106°; N2-C4-S5-O6 -176°; C4-S5-N8-C9 77°; S5-N8-C9-C10 -111°; N8-C9-C10-O11 63°; hydrogen bond O11-H···O3 1.97 Å,0.00
2,O1-N2-C4-S5 108°; N2-C4-S5-O6 -180°; C4-S5-N8-C9 75°; S5-N8-C9-C10 -96°; N8-C9-C10-O11 -55°; hydrogen bond O11-H···O3 2.08 Å,6.00
3,O1-N2-C4-S5 63°; N2-C4-S5-O6 177°; C4-S5-N8-C9 -66°; S5-N8-C9-C10 -165°; N8-C9-C10-O11 -60°,7.30
4,O1-N2-C4-S5 108°; N2-C4-S5-O6 -55°; C4-S5-N8-C9 61°; S5-N8-C9-C10 -179°; N8-C9-C10-O11 53°,7.82
5,O1-N2-C4-S5 115°; N2-C4-S5-O6 -173°; C4-S5-N8-C9 -104°; S5-N8-C9-C10 -91°; N8-C9-C10-O11 -58°,9.18